**Calculated conformers (gas phase, atoms numbered as in the SMILES, hydrogens last, machine-learned potential, ±0.4 kJ/mol)**

Nc1ccc(C(=O)/C=C\CO)cc1:

| conformer | shape | ΔE (kJ/mol) |
| --- | --- | --- |
| 1 | H14-N1-C2-C3 24°; C4-C5-C6-O7 -168°; C5-C6-C8-C9 -152°; C8-C9-C10-O11 -78°; C9-C10-O11-H22 68°; hydrogen bond O11-H···O7 2.00 Å | 0.0 |
| 2 | H14-N1-C2-C3 -24°; C4-C5-C6-O7 -169°; C5-C6-C8-C9 -155°; C8-C9-C10-O11 -76°; C9-C10-O11-H22 69°; hydrogen bond O11-H···O7 1.98 Å | 0.1 |
| 3 | H14-N1-C2-C3 -24°; C4-C5-C6-O7 12°; C5-C6-C8-C9 -179°; C8-C9-C10-O11 51°; C9-C10-O11-H22 -68°; hydrogen bond O11-H···O7 1.85 Å | 3.8 |
| 4 | H14-N1-C2-C3 24°; C4-C5-C6-O7 -170°; C5-C6-C8-C9 -169°; C8-C9-C10-O11 170°; C9-C10-O11-H22 178° | 7.6 |

Nc1ccc([C@H](O)/C=C/C(=O)C(F)F)cc1:

| conformer | shape | ΔE (kJ/mol) |
| --- | --- | --- |
| 1 | H17-N1-C2-C3 157°; C4-C5-C6-O7 61°; C5-C6-O7-H22 43°; C5-C6-C8-C9 117°; C8-C9-C10-O11 -2° | 0.0 |
| 2 | H17-N1-C2-C3 157°; C4-C5-C6-O7 -120°; C5-C6-O7-H22 43°; C5-C6-C8-C9 118°; C8-C9-C10-O11 -1° | 0.4 |
| 3 | H17-N1-C2-C3 -26°; C4-C5-C6-O7 -123°; C5-C6-O7-H22 45°; C5-C6-C8-C9 119°; C8-C9-C10-O11 180° | 1.0 |
| 4 | H17-N1-C2-C3 156°; C4-C5-C6-O7 -135°; C5-C6-O7-H22 47°; C5-C6-C8-C9 -111°; C8-C9-C10-O11 180° | 6.7 |
| 5 | H17-N1-C2-C3 156°; C4-C5-C6-O7 26°; C5-C6-O7-H22 -175°; C5-C6-C8-C9 -117°; C8-C9-C10-O11 -179° | 7.3 |

Nc1ccc([C@H](O)/C=C/C(=O)C=O)cc1:

| conformer | shape | ΔE (kJ/mol) |
| --- | --- | --- |
| 1 | H16-N1-C2-C3 157°; C4-C5-C6-O7 56°; C5-C6-O7-H21 44°; C5-C6-C8-C9 118°; C8-C9-C10-O11 0° | 0.0 |
| 2 | H16-N1-C2-C3 -158°; C4-C5-C6-O7 60°; C5-C6-O7-H21 44°; C5-C6-C8-C9 118°; C8-C9-C10-O11 1° | 0.4 |
| 3 | H16-N1-C2-C3 -158°; C4-C5-C6-O7 53°; C5-C6-O7-H21 46°; C5-C6-C8-C9 118°; C8-C9-C10-O11 0° | 0.5 |
| 4 | H16-N1-C2-C3 -26°; C4-C5-C6-O7 -124°; C5-C6-O7-H21 44°; C5-C6-C8-C9 117°; C8-C9-C10-O11 177° | 2.8 |
| 5 | H16-N1-C2-C3 157°; C4-C5-C6-O7 -119°; C5-C6-O7-H21 44°; C5-C6-C8-C9 119°; C8-C9-C10-O11 177° | 3.2 |

Nc1ccc([C@H](O)/C=C/C(=O)CF)cc1:

| conformer | shape | ΔE (kJ/mol) |
| --- | --- | --- |
| 1 | H16-N1-C2-C3 -157°; C4-C5-C6-O7 -117°; C5-C6-O7-H21 43°; C5-C6-C8-C9 118°; C8-C9-C10-O11 0° | 0.0 |
| 2 | H16-N1-C2-C3 -158°; C4-C5-C6-O7 -117°; C5-C6-O7-H21 43°; C5-C6-C8-C9 120°; C8-C9-C10-O11 3° | 0.0 |
| 3 | H16-N1-C2-C3 157°; C4-C5-C6-O7 92°; C5-C6-O7-H21 -35°; C5-C6-C8-C9 125°; C8-C9-C10-O11 2° | 2.8 |
| 4 | H16-N1-C2-C3 -157°; C4-C5-C6-O7 -133°; C5-C6-O7-H21 47°; C5-C6-C8-C9 -111°; C8-C9-C10-O11 -3° | 4.8 |
| 5 | H16-N1-C2-C3 -157°; C4-C5-C6-O7 -120°; C5-C6-O7-H21 43°; C5-C6-C8-C9 119°; C8-C9-C10-O11 -168° | 5.4 |

Nc1ccc([C@H](O)/C=C\C(=O)CF)cc1:

| conformer | shape | ΔE (kJ/mol) |
| --- | --- | --- |
| 1 | H16-N1-C2-C3 -156°; C4-C5-C6-O7 -139°; C5-C6-O7-H21 52°; C5-C6-C8-C9 -97°; C8-C9-C10-O11 15° | 0.0 |
| 2 | H16-N1-C2-C3 -156°; C4-C5-C6-O7 -137°; C5-C6-O7-H21 52°; C5-C6-C8-C9 -94°; C8-C9-C10-O11 11° | 0.0 |
| 3 | H16-N1-C2-C3 27°; C4-C5-C6-O7 -152°; C5-C6-O7-H21 167°; C5-C6-C8-C9 -163°; C8-C9-C10-O11 -20°; hydrogen bond O7-H···O11 2.03 Å | 0.2 |
| 4 | H16-N1-C2-C3 -157°; C4-C5-C6-O7 -153°; C5-C6-O7-H21 167°; C5-C6-C8-C9 -164°; C8-C9-C10-O11 -20°; hydrogen bond O7-H···O11 2.02 Å | 0.6 |
| 5 | H16-N1-C2-C3 27°; C4-C5-C6-O7 -151°; C5-C6-O7-H21 175°; C5-C6-C8-C9 -105°; C8-C9-C10-O11 16° | 3.9 |

Nc1ccc([C@H](O)/C=C/C(=O)O)cc1:

| conformer | shape | ΔE (kJ/mol) |
| --- | --- | --- |
| 1 | H15-N1-C2-C3 -157°; C4-C5-C6-O7 -122°; C5-C6-O7-H20 45°; C5-C6-C8-C9 119°; C8-C9-C10-O11 0° | 0.0 |
| 2 | H15-N1-C2-C3 157°; C4-C5-C6-O7 -123°; C5-C6-O7-H20 45°; C5-C6-C8-C9 119°; C8-C9-C10-O11 179° | 1.8 |
| 3 | H15-N1-C2-C3 27°; C4-C5-C6-O7 48°; C5-C6-O7-H20 51°; C5-C6-C8-C9 -14°; C8-C9-C10-O11 -179° | 5.2 |
| 4 | H15-N1-C2-C3 -157°; C4-C5-C6-O7 -134°; C5-C6-O7-H20 45°; C5-C6-C8-C9 -112°; C8-C9-C10-O11 -2° | 5.4 |
| 5 | H15-N1-C2-C3 -26°; C4-C5-C6-O7 -134°; C5-C6-O7-H20 47°; C5-C6-C8-C9 -112°; C8-C9-C10-O11 179° | 5.9 |